Tautomers, calculated (isolated molecules, 298.15 K, ±0.5 kcal/mol):

tautomer A: tautomer B | ΔH (A to B) (kcal/mol) | ΔG (A to B) (kcal/mol)
CC(CN(C)C)OC(O)=Cc1ccc(Cl)cc1: CC(CN(C)C)OC(=O)Cc1ccc(Cl)cc1 | -18.5 | -18.5
C=C(O)CC1NC(O)=C1C=O: CC(=O)CC1NC(=O)C1C=O | -31.3 | -32.7
CC(=O)CC1NC(=O)C1=CO: CC(=O)CC1NC(=O)C1C=O | -4.2 | -5.4
C=C(O)CC1N=C(O)C1C=O: CC(=O)CC1NC(=O)C1C=O | -27.6 | -28.8
C=C(O)CC1NC(=O)C1C=O: CC(=O)CC1NC(=O)C1C=O | -12.6 | -13.3